**Conformers (calculated, isolated molecules, atoms numbered as in the SMILES, hydrogens last, machine-learned potential, ±0.1 kcal/mol)**

**COc1nccnc1CN[C@@]1(C)N[C@@H](/C=N\O)OC[C@H]1OC**

conformer  shape                                                                                                                                                                                                                                                 relative energy (kcal/mol)
1          C1-O2-C3-N4 -1°; N7-C8-C9-N10 17°; C8-C9-N10-C11 95°; C9-N10-C11-C12 -53°; N13-C14-C15-N16 -52°; N10 on C11 equatorial; C12 on C11 axial; C15 on C14 equatorial; O21 on C20 axial; hydrogen bond N10-H···N7 2.26 Å; hydrogen bond O17-H···N13 1.89 Å  0.00
2          C1-O2-C3-N4 -2°; N7-C8-C9-N10 74°; C8-C9-N10-C11 -176°; C9-N10-C11-C12 72°; N13-C14-C15-N16 -51°; N10 on C11 equatorial; C12 on C11 axial; C15 on C14 equatorial; O21 on C20 axial; hydrogen bond O17-H···N13 1.89 Å                                  0.64
3          C1-O2-C3-N4 0°; N7-C8-C9-N10 15°; C8-C9-N10-C11 -159°; C9-N10-C11-C12 67°; N13-C14-C15-N16 -93°; N10 on C11 equatorial; C12 on C11 axial; C15 on C14 equatorial; O21 on C20 axial                                                                     1.10
4          C1-O2-C3-N4 0°; N7-C8-C9-N10 12°; C8-C9-N10-C11 68°; C9-N10-C11-C12 149°; N13-C14-C15-N16 76°; N10 on C11 equatorial; C12 on C11 axial; C15 on C14 equatorial; O21 on C20 axial; hydrogen bond N13-H···N7 2.07 Å; hydrogen bond O17-H···O18 1.86 Å    1.49
5          C1-O2-C3-N4 0°; N7-C8-C9-N10 15°; C8-C9-N10-C11 89°; C9-N10-C11-C12 -42°; N13-C14-C15-N16 -90°; hydrogen bond N10-H···O21 2.16 Å                                                                                                                      1.85

**COc1nccnc1CN[C@@]1(C)N[C@H](/C=N/O)OC[C@H]1OC**

conformer  shape                                                                                                                                                                                      relative energy (kcal/mol)
1          C1-O2-C3-N4 1°; N7-C8-C9-N10 -100°; C8-C9-N10-C11 -168°; C9-N10-C11-C12 -53°; N13-C14-C15-N16 119°; N10 on C11 axial; C12 on C11 equatorial; C15 on C14 equatorial; O21 on C20 equatorial  0.00
2          C1-O2-C3-N4 0°; N7-C8-C9-N10 114°; C8-C9-N10-C11 -165°; C9-N10-C11-C12 -53°; N13-C14-C15-N16 118°; N10 on C11 axial; C12 on C11 equatorial; C15 on C14 equatorial; O21 on C20 equatorial   2.01
3          C1-O2-C3-N4 0°; N7-C8-C9-N10 114°; C8-C9-N10-C11 -164°; C9-N10-C11-C12 -52°; N13-C14-C15-N16 -120°; N10 on C11 axial; C12 on C11 equatorial; C15 on C14 equatorial; O21 on C20 equatorial  3.08
4          C1-O2-C3-N4 0°; N7-C8-C9-N10 15°; C8-C9-N10-C11 -155°; C9-N10-C11-C12 56°; N13-C14-C15-N16 -5°; N10 on C11 axial; C12 on C11 equatorial; C15 on C14 equatorial; O21 on C20 equatorial      3.48
5          C1-O2-C3-N4 0°; N7-C8-C9-N10 28°; C8-C9-N10-C11 97°; C9-N10-C11-C12 64°; N13-C14-C15-N16 123°; N10 on C11 axial; C12 on C11 equatorial; C15 on C14 equatorial; O21 on C20 equatorial       6.61

**COc1nccnc1NC(=O)c1ccncn1**

conformer  shape                                                                                                       relative energy (kcal/mol)
1          C1-O2-C3-N4 1°; N7-C8-N9-C10 -2°; C8-N9-C10-O11 -1°; N9-C10-C12-C13 -180°; hydrogen bond N9-H···N17 2.13 Å  0.00
2          C1-O2-C3-N4 6°; N7-C8-N9-C10 -128°; C8-N9-C10-O11 -4°; N9-C10-C12-C13 175°                                  0.51
3          C1-O2-C3-N4 -1°; N7-C8-N9-C10 20°; C8-N9-C10-O11 -160°; N9-C10-C12-C13 -142°                                3.99

**COc1ncn([C@@H](CO)C(F)(F)F)n1**

conformer  shape                                                                                                                         relative energy (kcal/mol)
1          C1-O2-C3-N4 2°; C5-N6-C7-C8 160°; N6-C7-C8-O9 -57°; C7-C8-O9-H22 75°; N6-C7-C10-F11 -60°; hydrogen bond O9-H···N14 2.21 Å     0.00
2          C1-O2-C3-N4 -179°; C5-N6-C7-C8 158°; N6-C7-C8-O9 -56°; C7-C8-O9-H22 73°; N6-C7-C10-F11 179°; hydrogen bond O9-H···N14 2.22 Å  0.11
3          C1-O2-C3-N4 -180°; C5-N6-C7-C8 -130°; N6-C7-C8-O9 -74°; C7-C8-O9-H22 54°; N6-C7-C10-F11 58°; hydrogen bond O9-H···N14 2.01 Å  1.61
4          C1-O2-C3-N4 180°; C5-N6-C7-C8 127°; N6-C7-C8-O9 -70°; C7-C8-O9-H22 149°; N6-C7-C10-F11 -72°                                   2.26

**COc1ncn[nH]1**

conformer  shape             relative energy (kcal/mol)
1          C1-O2-C3-N4 0°    0.00
2          C1-O2-C3-N4 180°  5.03

**COc1ncnc(F)c1[C@@H](C)[C@@]12CCCCC[C@@H]1COCC2**

conformer  shape                                                    relative energy (kcal/mol)
1          C1-O2-C3-N4 3°; C7-C9-C10-C11 131°; C9-C10-C12-C13 -66°  0.00
2          C1-O2-C3-N4 0°; C7-C9-C10-C11 -44°; C9-C10-C12-C13 -62°  0.63
3          C1-O2-C3-N4 0°; C7-C9-C10-C11 132°; C9-C10-C12-C13 -61°  1.49
4          C1-O2-C3-N4 1°; C7-C9-C10-C11 107°; C9-C10-C12-C13 27°   2.52
5          C1-O2-C3-N4 2°; C7-C9-C10-C11 116°; C9-C10-C12-C13 46°   2.60